# Conformers of NC(=O)[C@@H]1CC[C@@H]2C[C@@H](F)S[C@@H]2C1 (calculated, isolated molecules, atoms numbered as in the SMILES, hydrogens last, machine-learned potential, ±0.4 kJ/mol)

conformer	shape	energy above the lowest (kJ/mol)
1	H14-N1-C2-O3 177°; N1-C2-C4-C5 -126°; C2 on C4 equatorial; C8 on C7 axial; S11 on C12 equatorial	0.00
2	H14-N1-C2-O3 -6°; N1-C2-C4-C5 62°; C2 on C4 equatorial; C8 on C7 axial; S11 on C12 equatorial	7.20
3	H14-N1-C2-O3 6°; N1-C2-C4-C5 -155°	11.69
4	H14-N1-C2-O3 14°; N1-C2-C4-C5 177°; C2 on C4 axial; C8 on C7 equatorial; S11 on C12 axial	13.07